Calculated proton affinity by substituent (gas phase, 298.15 K, from a machine-learned potential, ±2 kJ/mol)

substituent: molecule, product, proton affinity (kJ/mol)
fluoro: CC(C)(C)C(N)C(=O)NCF, CC(C)(C)C([NH3+])C(=O)NCF, 927.5
trifluoromethyl: CC(C)(C)C(N)C(=O)NCC(F)(F)F, CC(C)(C)C([NH3+])C(=O)NCC(F)(F)F, 928.4
hydroxy: CC(C)(C)C(N)C(=O)NCO, CC(C)(C)C([NH3+])C(=O)NCO, 931.2
methylthio: CSCNC(=O)C(N)C(C)(C)C, CSCNC(=O)C([NH3+])C(C)(C)C, 938.9
methylsulfonyl: CC(C)(C)C(N)C(=O)NCS(C)(=O)=O, CC(C)(C)C([NH3+])C(=O)NCS(C)(=O)=O, 940.3
amino: CC(C)(C)C(N)C(=O)NCN, CC(C)(C)C([NH3+])C(=O)NCN, 945.7
ethyl: CCCNC(=O)C(N)C(C)(C)C, CCCNC(=O)C([NH3+])C(C)(C)C, 952.6
hydroxymethyl: CC(C)(C)C(N)C(=O)NCCO, CC(C)(C)C([NH3+])C(=O)NCCO, 953.5
phenyl: CC(C)(C)C(N)C(=O)NCc1ccccc1, CC(C)(C)C([NH3+])C(=O)NCc1ccccc1, 953.8
cyclopropyl: CC(C)(C)C(N)C(=O)NCC1CC1, CC(C)(C)C([NH3+])C(=O)NCC1CC1, 956.5
carbamoyl: CC(C)(C)C(N)C(=O)NCC(N)=O, CC(C)(C)C([NH3+])C(=O)NCC(N)=O, 958.5
allyl: C=CCCNC(=O)C(N)C(C)(C)C, C=CCCNC(=O)C([NH3+])C(C)(C)C, 959.6

carboxy: CC(C)CC(=C=O)C(=O)O, CC(C)CC(=C=[OH+])C(=O)O, 661.6
chloro: CC(C)CC(Cl)=C=O, CC(C)CC(Cl)=C=[OH+], 680.4
H: CC(C)CC=C=O, CC(C)CC=C=[OH+], 699.3
methylsulfinyl: CC(C)CC(=C=O)S(C)=O, CC(C)CC(=C=[OH+])S(C)=O, 703.5
hydroxy: CC(C)CC(O)=C=O, CC(C)CC(O)=C=[OH+], 726.1
methoxymethyl: COCC(=C=O)CC(C)C, COCC(=C=[OH+])CC(C)C, 734.1

difluoromethyl: CS(=O)(=O)CC(F)F, CS(=O)(=[OH+])CC(F)F, 777.7
bromo: CS(=O)(=O)CBr, CS(=O)(=[OH+])CBr, 782.4
formyl: CS(=O)(=O)CC=O, CS(=O)(=[OH+])CC=O, 802.1
fluoromethyl: CS(=O)(=O)CCF, CS(=O)(=[OH+])CCF, 804.3
carboxy: CS(=O)(=O)CC(=O)O, CS(=O)(=[OH+])CC(=O)O, 812.2
isopropenyl: C=C(C)CS(C)(=O)=O, C=C(C)CS(C)(=O)=[OH+], 820.7
isopropyl: CC(C)CS(C)(=O)=O, CC(C)CS(C)(=O)=[OH+], 822.6
acetoxy: CC(=O)OCS(C)(=O)=O, CC(=O)OCS(C)(=O)=[OH+], 825.8
oxiranyl: CS(=O)(=O)CC1CO1, CS(=O)(=[OH+])CC1CO1, 828.0
tert-butyl: CC(C)(C)CS(C)(=O)=O, CC(C)(C)CS(C)(=O)=[OH+], 828.1
hydroxymethyl: CS(=O)(=O)CCO, CS(=O)(=[OH+])CCO, 838.9
carboxymethyl: CS(=O)(=O)CCC(=O)O, CS(=O)(=[OH+])CCC(=O)O, 857.7